**Vibrations of N#CCSC[N+](=O)[O-], C3H4N2O2S, computed (gas phase, harmonic)**

Frequencies (harmonic, cm-1): 27, 46, 131, 170, 232, 280, 353, 464, 501, 598, 720, 738, 817, 868, 924, 938, 973, 1207, 1227, 1274, 1306, 1399, 1449, 1456, 1617, 2295, 3088, 3090, 3148, 3184
Zero-point energy: 206 kJ/mol
Entropy at 298.15 K (vibrations below 60 cm^-1 counted as 60): 383.4 J/(mol K)
Rotational constants (GHz): 2.956, 1.162, 0.996